## Calculated bond lengths and angles (gas phase, atoms numbered as in the SMILES, hydrogens last)

### O=CCC(=O)CC1CC1

bond	length (Å)
O1=C2	1.205
C2-C3	1.512
C3-C4	1.522
C4=O5	1.210
C4-C6	1.508
C6-C7	1.512
C7-C8	1.500
C8-C9	1.505
C9-C7	1.503

angle	value (degrees)
O1-C2-C3	123.7
C2-C3-C4	108.8
C3-C4-O5	120.1
C3-C4-C6	116.9
O5-C4-C6	122.9
C4-C6-C7	109.9
C6-C7-C8	119.3
C6-C7-C9	118.3
C8-C7-C9	60.1
C7-C8-C9	60.0
C8-C9-C7	59.8

### C=Cc1ncccn1

bond	length (Å)
C1=C2	1.334
C2-C3	1.469
C3:N4	1.340
N4:C5	1.333
C5:C6	1.385
C6:C7	1.389
C7:N8	1.329
N8:C3	1.341

angle	value (degrees)
C1-C2-C3	123.5
C2-C3-N4	115.9
C2-C3-N8	118.3
N4-C3-N8	125.8
C3-N4-C5	116.4
N4-C5-C6	122.5
C5-C6-C7	116.3
C6-C7-N8	122.5
C7-N8-C3	116.5

### CP(C)c1cccc(P(C)(C)=O)c1

bond	length (Å)
C1-P2	1.838
P2-C3	1.838
P2-C4	1.835
C4:C5	1.395
C5:C6	1.394
C6:C7	1.387
C7:C8	1.399
C8-P9	1.805
P9-C10	1.801
P9-C11	1.801
P9=O12	1.476
C8:C13	1.392
C13:C4	1.399

angle	value (degrees)
C1-P2-C3	99.0
C1-P2-C4	100.0
C3-P2-C4	100.1
P2-C4-C5	118.5
P2-C4-C13	123.0
C5-C4-C13	118.5
C4-C5-C6	121.0
C5-C6-C7	119.9
C6-C7-C8	120.0
C7-C8-P9	123.2
C7-C8-C13	119.6
P9-C8-C13	117.2
C8-P9-C10	105.2
C8-P9-C11	105.2

### C#Cc1c(CN)nsc1[N+](=O)[O-]

bond	length (Å)
C1#C2	1.207
C2-C3	1.417
C3:C4	1.435
C4-C5	1.502
C5-N6	1.458
C4:N7	1.318
N7:S8	1.642
S8:C9	1.700
C9-N10	1.441
N10=O11	1.227
N10-O12	1.218
C9:C3	1.374

angle	value (degrees)
C1-C2-C3	175.5
C2-C3-C4	123.3
C2-C3-C9	128.3
C4-C3-C9	108.3
C3-C4-C5	123.7
C3-C4-N7	115.6
C5-C4-N7	120.7
C4-C5-N6	114.3
C4-N7-S8	111.2
N7-S8-C9	93.7
S8-C9-N10	120.4
S8-C9-C3	111.2
N10-C9-C3	128.4
C9-N10-O11	115.7

### Cc1ccccc1NC(=O)c1ncc[nH]1

bond	length (Å)
C1-C2	1.503
C2:C3	1.390
C3:C4	1.391
C4:C5	1.387
C5:C6	1.390
C6:C7	1.395
C7-N8	1.404
N8-C9	1.355
C9=O10	1.222
C9-C11	1.479
C11:N12	1.317
N12:C13	1.371
C13:C14	1.372
C14:N15	1.367
C7:C2	1.405
N15:C11	1.351

angle	value (degrees)
C1-C2-C3	120.7
C1-C2-C7	121.0
C3-C2-C7	118.3
C2-C3-C4	121.5
C3-C4-C5	119.3
C4-C5-C6	120.6
C5-C6-C7	119.5
C6-C7-N8	122.3
C6-C7-C2	120.7
N8-C7-C2	117.0
C7-N8-C9	129.0
N8-C9-O10	127.5
N8-C9-C11	112.0
O10-C9-C11	120.5

### C=C(C)[C@@H](O)/C=C/C(=O)SC

bond	length (Å)
C1=C2	1.334
C2-C3	1.498
C2-C4	1.514
C4-O5	1.421
C4-C6	1.494
C6=C7	1.333
C7-C8	1.480
C8=O9	1.211
C8-S10	1.770
S10-C11	1.796

angle	value (degrees)
C1-C2-C3	123.4
C1-C2-C4	119.9
C3-C2-C4	116.7
C2-C4-O5	111.3
C2-C4-C6	111.1
O5-C4-C6	108.5
C4-C6-C7	124.6
C6-C7-C8	120.0
C7-C8-O9	124.9
C7-C8-S10	112.5
O9-C8-S10	122.6
C8-S10-C11	98.6